Proton affinities (calculated, isolated molecules, 298.15 K, ±2 kJ/mol)

**COC(=O)N1CCC(C(C)(C)C)CC1=O**

ion formed: atom, proton affinity (kJ/mol)
COC(=O)N1CCC(C(C)(C)C)CC1=[OH+]: O, 943.0
COC(=[OH+])N1CCC(C(C)(C)C)CC1=O: O, 930.1

**COC(=O)N1CCC(C(F)(F)F)CC1=O**

COC(=O)N1CCC(C(F)(F)F)CC1=[OH+]: O, 912.0
COC(=[OH+])N1CCC(C(F)(F)F)CC1=O: O, 901.7

**COC(=O)N1CCC(C)CC1=O**

COC(=O)N1CCC(C)CC1=[OH+]: O, 935.7
COC(=[OH+])N1CCC(C)CC1=O: O, 923.5

**COC(=O)N1CCC(C2CC2)CC1=O**

COC(=O)N1CCC(C2CC2)CC1=[OH+]: O, 938.5
COC(=[OH+])N1CCC(C2CC2)CC1=O: O, 926.2

**COC(=O)N1CCC(CN)CC1=O**

COC(=O)N1CCC(CN)CC1=[OH+]: O, 951.7
COC(=O)N1CCC(C[NH3+])CC1=O: N, 934.3
COC(=[OH+])N1CCC(CN)CC1=O: O, 934.0

**COC(=O)N1CCC(Cc2ccccc2)CC1=O**

COC(=O)N1CCC(Cc2ccccc2)CC1=[OH+]: O, 946.6
COC(=[OH+])N1CCC(Cc2ccccc2)CC1=O: O, 926.9

**COC(=O)N1CCC(Cl)CC1=O**

COC(=O)N1CCC(Cl)CC1=[OH+]: O, 920.9
COC(=[OH+])N1CCC(Cl)CC1=O: O, 910.4

**COC(=O)N1CCC(F)CC1=O**

COC(=O)N1CCC(F)CC1=[OH+]: O, 919.4
COC(=[OH+])N1CCC(F)CC1=O: O, 908.9

**COC(=O)N1CCC(N)CC1=O**

COC(=O)N1CCC(N)CC1=[OH+]: O, 944.5
COC(=[OH+])N1CCC(N)CC1=O: O, 933.0
COC(=O)N1CCC([NH3+])CC1=O: N, 899.0

**COC(=O)N1CCC(S)CC1=O**

COC(=O)N1CCC(S)CC1=[OH+]: O, 926.5
COC(=[OH+])N1CCC(S)CC1=O: O, 915.8
COC(=O)N1CCC([SH2+])CC1=O: S, 789.9

**COC(=O)N1CCC(SC)CC1=O**

COC(=O)N1CCC(SC)CC1=[OH+]: O, 936.7
COC(=[OH+])N1CCC(SC)CC1=O: O, 925.5
COC(=O)N1CCC([SH+]C)CC1=O: S, 832.6

**COC1CCN(Br)C(=O)C1**

COC1CCN(Br)C(=[OH+])C1: O, 903.3
C[OH+]C1CCN(Br)C(=O)C1: O, 798.9